Conformers (computed, gas phase, atoms numbered as in the SMILES, hydrogens last, machine-learned potential, ±0.004 eV)

COC[C@@H](O)/C=C\C(=O)c1ccc(C#N)cc1

conformer	shape	relative energy (eV)
1	C1-O2-C3-C4 81°; O2-C3-C4-O5 53°; C3-C4-O5-H24 -38°; C3-C4-C6-C7 90°; C6-C7-C8-O9 -23°; hydrogen bond O5-H···O2 2.20 Å	0.000
2	C1-O2-C3-C4 174°; O2-C3-C4-O5 -57°; C3-C4-O5-H24 41°; C3-C4-C6-C7 92°; C6-C7-C8-O9 -23°; hydrogen bond O5-H···O2 2.20 Å	0.009
3	C1-O2-C3-C4 -178°; O2-C3-C4-O5 56°; C3-C4-O5-H24 -46°; C3-C4-C6-C7 83°; C6-C7-C8-O9 -12°; hydrogen bond O5-H···O2 2.20 Å	0.013
4	C1-O2-C3-C4 -175°; O2-C3-C4-O5 56°; C3-C4-O5-H24 -47°; C3-C4-C6-C7 80°; C6-C7-C8-O9 -6°; hydrogen bond O5-H···O2 2.21 Å	0.015
5	C1-O2-C3-C4 176°; O2-C3-C4-O5 -57°; C3-C4-O5-H24 42°; C3-C4-C6-C7 81°; C6-C7-C8-O9 -4°; hydrogen bond O5-H···O2 2.20 Å	0.033

COC[C@@H](O)/C=C/C(=O)c1ccc(F)cc1

conformer	shape	relative energy (eV)
1	C1-O2-C3-C4 -174°; O2-C3-C4-O5 58°; C3-C4-O5-H23 -47°; C3-C4-C6-C7 -120°; C6-C7-C8-O9 7°; hydrogen bond O5-H···O2 2.23 Å	0.000
2	C1-O2-C3-C4 177°; O2-C3-C4-O5 -58°; C3-C4-O5-H23 46°; C3-C4-C6-C7 -129°; C6-C7-C8-O9 -8°; hydrogen bond O5-H···O2 2.24 Å	0.047
3	C1-O2-C3-C4 -173°; O2-C3-C4-O5 56°; C3-C4-O5-H23 -43°; C3-C4-C6-C7 112°; C6-C7-C8-O9 18°; hydrogen bond O5-H···O2 2.18 Å	0.075
4	C1-O2-C3-C4 -98°; O2-C3-C4-O5 -53°; C3-C4-O5-H23 40°; C3-C4-C6-C7 -125°; C6-C7-C8-O9 2°; hydrogen bond O5-H···O2 2.21 Å	0.092
5	C1-O2-C3-C4 177°; O2-C3-C4-O5 -57°; C3-C4-O5-H23 45°; C3-C4-C6-C7 123°; C6-C7-C8-O9 17°; hydrogen bond O5-H···O2 2.23 Å	0.104

COC[C@@H](O)/C=C/C(N)=O

conformer	shape	relative energy (eV)
1	C1-O2-C3-C4 82°; O2-C3-C4-O5 53°; C3-C4-O5-H17 -38°; C3-C4-C6-C7 -115°; C6-C7-C8-N9 180°; hydrogen bond O5-H···O2 2.21 Å	0.000
2	C1-O2-C3-C4 -174°; O2-C3-C4-O5 55°; C3-C4-O5-H17 -43°; C3-C4-C6-C7 108°; C6-C7-C8-N9 -176°; hydrogen bond O5-H···O2 2.18 Å	0.029
3	C1-O2-C3-C4 -175°; O2-C3-C4-O5 56°; C3-C4-O5-H17 -44°; C3-C4-C6-C7 105°; C6-C7-C8-N9 -23°; hydrogen bond O5-H···O2 2.20 Å	0.048
4	C1-O2-C3-C4 177°; O2-C3-C4-O5 -57°; C3-C4-O5-H17 46°; C3-C4-C6-C7 120°; C6-C7-C8-N9 -176°; hydrogen bond O5-H···O2 2.23 Å	0.061
5	C1-O2-C3-C4 177°; O2-C3-C4-O5 -57°; C3-C4-O5-H17 42°; C3-C4-C6-C7 115°; C6-C7-C8-N9 -24°; hydrogen bond O5-H···O2 2.20 Å	0.080

COC[C@@H](O)/C=C\C(N)=O

conformer	shape	relative energy (eV)
1	C1-O2-C3-C4 179°; O2-C3-C4-O5 179°; C3-C4-O5-H17 -170°; C3-C4-C6-C7 178°; C6-C7-C8-N9 -168°; hydrogen bond O5-H···O10 1.86 Å	0.000
2	C1-O2-C3-C4 84°; O2-C3-C4-O5 55°; C3-C4-O5-H17 -41°; C3-C4-C6-C7 84°; C6-C7-C8-N9 169°; hydrogen bond O5-H···O2 2.22 Å	0.016
3	C1-O2-C3-C4 -177°; O2-C3-C4-O5 55°; C3-C4-O5-H17 -46°; C3-C4-C6-C7 84°; C6-C7-C8-N9 168°; hydrogen bond O5-H···O2 2.19 Å	0.017
4	C1-O2-C3-C4 177°; O2-C3-C4-O5 -59°; C3-C4-O5-H17 52°; C3-C4-C6-C7 161°; C6-C7-C8-N9 32°; hydrogen bond N9-H···O5 2.00 Å	0.038
5	C1-O2-C3-C4 -79°; O2-C3-C4-O5 -178°; C3-C4-O5-H17 -171°; C3-C4-C6-C7 180°; C6-C7-C8-N9 -169°; hydrogen bond O5-H···O10 1.87 Å	0.039

COc1ccc(C(=O)/C=C/[C@@H](O)C(=O)O)cc1

conformer	shape	relative energy (eV)
1	C1-O2-C3-C4 0°; C5-C6-C7-O8 171°; C6-C7-C9-C10 172°; C9-C10-C11-O12 -4°; C10-C11-O12-H26 120°; hydrogen bond O12-H···O14 2.05 Å	0.000
2	C1-O2-C3-C4 0°; C5-C6-C7-O8 -5°; C6-C7-C9-C10 172°; C9-C10-C11-O12 -4°; C10-C11-O12-H26 121°; hydrogen bond O12-H···O14 2.05 Å	0.003
3	C1-O2-C3-C4 1°; C5-C6-C7-O8 -11°; C6-C7-C9-C10 167°; C9-C10-C11-O12 124°; C10-C11-O12-H26 116°; hydrogen bond O12-H···O14 2.05 Å	0.080
4	C1-O2-C3-C4 0°; C5-C6-C7-O8 168°; C6-C7-C9-C10 168°; C9-C10-C11-O12 2°; C10-C11-O12-H26 157°	0.148

COc1ccc(C(=O)/C=C\[C@@H](O)C(=O)O)cc1

conformer	shape	relative energy (eV)
1	C1-O2-C3-C4 0°; C5-C6-C7-O8 -168°; C6-C7-C9-C10 -149°; C9-C10-C11-O12 146°; C10-C11-O12-H26 116°; hydrogen bond O12-H···O14 1.98 Å; hydrogen bond O15-H···O8 1.69 Å	0.000
2	C1-O2-C3-C4 0°; C5-C6-C7-O8 12°; C6-C7-C9-C10 -151°; C9-C10-C11-O12 146°; C10-C11-O12-H26 115°; hydrogen bond O12-H···O14 1.98 Å; hydrogen bond O15-H···O8 1.69 Å	0.001
3	C1-O2-C3-C4 179°; C5-C6-C7-O8 -168°; C6-C7-C9-C10 -147°; C9-C10-C11-O12 145°; C10-C11-O12-H26 116°; hydrogen bond O12-H···O14 1.98 Å; hydrogen bond O15-H···O8 1.69 Å	0.001
4	C1-O2-C3-C4 0°; C5-C6-C7-O8 167°; C6-C7-C9-C10 158°; C9-C10-C11-O12 68°; C10-C11-O12-H26 -70°; hydrogen bond O12-H···O8 1.83 Å; hydrogen bond O15-H···O12 1.89 Å	0.141
5	C1-O2-C3-C4 -180°; C5-C6-C7-O8 167°; C6-C7-C9-C10 159°; C9-C10-C11-O12 67°; C10-C11-O12-H26 -70°; hydrogen bond O12-H···O8 1.83 Å; hydrogen bond O15-H···O12 1.89 Å	0.143